**Computed bond strengths (isolated molecules, 298.15 K, some bonds left out, machine-learned potential, ±0.02 eV)**

C=C(Cl)c1nnnn1C

| bond | radicals formed | bond dissociation enthalpy (eV) |
| --- | --- | --- |
| C-Cl | C=[C]c1nnnn1C + chlorine atom, [Cl] | 3.867 |
| C-N | C=C(Cl)C1=NN=N[N]1 + methyl radical, [CH3] | 3.898 |
| C-H | [CH2]n1nnnc1C(=C)Cl + hydrogen atom, [H] | 4.208 |
| C-H | [CH]=C(Cl)c1nnnn1C + hydrogen atom, [H] | 4.952 |
| C-C | C=[C]Cl + Cn1[c]nnn1 | 5.255 |

C=C(F)ON=C(CO)c1ncn[nH]1

| bond | radicals formed | bond dissociation enthalpy (eV) |
| --- | --- | --- |
| N-O | C=C([O])F + [N]=C(CO)c1ncn[nH]1 | 0.882 |
| C-H | C=C(F)ON=C([CH]O)c1ncn[nH]1 + hydrogen atom, [H] | 3.324 |
| C-O | C=[C]F + [O]N=C(CO)c1ncn[nH]1 | 3.567 |
| C-O | [CH2]C(=NOC(=C)F)c1ncn[nH]1 + hydroxyl radical, [OH] | 3.630 |
| O-H | C=C(F)ON=C(C[O])c1ncn[nH]1 + hydrogen atom, [H] | 4.740 |
| N-H | C=C(F)ON=C(CO)C1=NC=N[N]1 + hydrogen atom, [H] | 4.765 |
| C-H | [CH]=C(F)ON=C(CO)c1ncn[nH]1 + hydrogen atom, [H] | 5.074 |
| C-H | C=C(F)ON=C(CO)c1n[c]n[nH]1 + hydrogen atom, [H] | 5.193 |
| C-F | C=[C]ON=C(CO)c1ncn[nH]1 + fluorine atom, [F] | 5.512 |

C=C(N)C1CCCCN1

| bond | radicals formed | bond dissociation enthalpy (eV) |
| --- | --- | --- |
| C-H | C=C(N)[C]1CCCCN1 + hydrogen atom, [H] | 3.751 |
| N-H | C=C([NH])C1CCCCN1 + hydrogen atom, [H] | 3.847 |
| C-H | C=C(N)C1CCC[CH]N1 + hydrogen atom, [H] | 3.963 |
| C-C | C=[C]N + [CH]1CCCCN1 | 4.006 |
| N-H | C=C(N)C1CCCC[N]1 + hydrogen atom, [H] | 4.070 |
| C-H | C=C(N)C1C[CH]CCN1 + hydrogen atom, [H] | 4.251 |
| C-H | C=C(N)C1CC[CH]CN1 + hydrogen atom, [H] | 4.318 |
| C-H | C=C(N)C1[CH]CCCN1 + hydrogen atom, [H] | 4.330 |
| C-N | C=[C]C1CCCCN1 + amino radical, [NH2] | 4.451 |
| C-H | [CH]=C(N)C1CCCCN1 + hydrogen atom, [H] | 4.936 |

C=C(N)CC(C)c1ccccc1

| bond | radicals formed | bond dissociation enthalpy (eV) |
| --- | --- | --- |
| C-C | [CH2]C(=C)N + C[CH]c1ccccc1 | 2.810 |
| C-C | C=C(N)C[CH]c1ccccc1 + methyl radical, [CH3] | 3.342 |
| C-H | C=C(N)C[C](C)c1ccccc1 + hydrogen atom, [H] | 3.791 |
| C-H | C=C(N)[CH]C(C)c1ccccc1 + hydrogen atom, [H] | 3.886 |
| N-H | C=C([NH])CC(C)c1ccccc1 + hydrogen atom, [H] | 3.889 |
| C-C | C=[C]N + [CH2]C(C)c1ccccc1 | 4.318 |
| C-C | C=C(N)C[CH]C + phenyl radical, [c]1ccccc1 | 4.385 |
| C-H | [CH2]C(CC(=C)N)c1ccccc1 + hydrogen atom, [H] | 4.401 |
| C-N | C=[C]CC(C)c1ccccc1 + amino radical, [NH2] | 4.415 |
| C-H | C=C(N)CC(C)c1[c]cccc1 + hydrogen atom, [H] | 4.873 |
| C-H | C=C(N)CC(C)c1c[c]ccc1 + hydrogen atom, [H] | 4.876 |
| C-H | C=C(N)CC(C)c1cc[c]cc1 + hydrogen atom, [H] | 4.897 |
| C-H | [CH]=C(N)CC(C)c1ccccc1 + hydrogen atom, [H] | 4.918 |